Isomers of C12H22N2O3S (calculated, isolated molecules, 298.15 K, machine-learned potential, ±0.3 kcal/mol)

isomer,ΔH relative to the lowest isomer listed (kcal/mol)
CC(=O)[C@H]1CC[C@@H](NS(=O)(=O)[C@H]2CCCCN2)C1,1.4
CC(=O)[C@H]1CC[C@H](NS(=O)(=O)[C@@H]2CCCCN2)C1,1.2
CC(=O)[C@H]1CC[C@H](NS(=O)(=O)[C@H]2CCCCN2)C1,0.8
CC(=O)[C@H]1CC[C@@H](NS(=O)(=O)[C@@H]2CCCCN2)C1,0.0